Bond dissociation enthalpies, calculated (isolated molecules, 298.15 K, some bonds left out, ±0.02 eV)

**O=CCCC(=O)c1cccs1**

| bond | radicals formed | bond dissociation enthalpy (eV) |
| --- | --- | --- |
| C-C | [CH2]C=O + [CH2]C(=O)c1cccs1 | 3.416 |
| C-C | [CH]=O + [CH2]CC(=O)c1cccs1 | 3.676 |
| C-C | [CH2]CC=O + O=[C]c1cccs1 | 3.701 |
| C-H | O=[C]CCC(=O)c1cccs1 + [H] | 3.909 |
| C-H | O=C[CH]CC(=O)c1cccs1 + [H] | 3.979 |
| C-H | O=CC[CH]C(=O)c1cccs1 + [H] | 4.034 |
| C-C | O=[C]CCC=O + [c]1cccs1 | 4.572 |
| C-H | O=CCCC(=O)c1[c]ccs1 + [H] | 4.995 |
| C-H | O=CCCC(=O)c1c[c]cs1 + [H] | 5.016 |
| C-H | O=CCCC(=O)c1cc[c]s1 + [H] | 5.088 |

**C#CC(=O)CC(=O)C(=O)OC**

| bond | radicals formed | bond dissociation enthalpy (eV) |
| --- | --- | --- |
| C-C | C#C[C]=O + [CH2]C(=O)C(=O)OC | 3.240 |
| C-C | C#CC([CH2])=O + COC(=O)[C]=O | 3.348 |
| C-C | C#CC(=O)C[C]=O + CO[C]=O | 3.520 |
| C-H | C#CC(=O)[CH]C(=O)C(=O)OC + [H] | 4.042 |
| C-O | C#CC(=O)CC(=O)[C]=O + C[O] | 4.306 |
| C-H | C#CC(=O)CC(=O)C(=O)O[CH2] + [H] | 4.329 |
| C-C | [C]#C + COC(=O)C(=O)C[C]=O | 4.995 |
| C-H | [C]#CC(=O)CC(=O)C(=O)OC + [H] | 5.761 |

**C#CC(=O)CC(=O)CC(=O)O**

| bond | radicals formed | bond dissociation enthalpy (eV) |
| --- | --- | --- |
| C-C | C#C[C]=O + [CH2]C(=O)CC(=O)O | 3.338 |
| C-C | C#CC([CH2])=O + O=[C]CC(=O)O | 3.382 |
| C-C | C#CC(=O)C[C]=O + [CH2]C(=O)O | 3.476 |
| C-C | C#CC(=O)CC([CH2])=O + O=[C]O | 3.734 |
| C-H | C#CC(=O)[CH]C(=O)CC(=O)O + [H] | 3.940 |
| C-H | C#CC(=O)CC(=O)[CH]C(=O)O + [H] | 4.003 |
| C-O | C#CC(=O)CC(=O)C[C]=O + [OH] | 4.746 |
| O-H | C#CC(=O)CC(=O)CC([O])=O + [H] | 4.817 |
| C-C | [C]#C + O=[C]CC(=O)CC(=O)O | 4.980 |
| C-H | [C]#CC(=O)CC(=O)CC(=O)O + [H] | 5.757 |

**C#CCC(=O)CC(=O)C(C)=O**

| bond | radicals formed | bond dissociation enthalpy (eV) |
| --- | --- | --- |
| C-C | C#C[CH2] + CC(=O)C(=O)C[C]=O | 3.172 |
| C-C | C#CCC(=O)C[C]=O + C[C]=O | 3.237 |
| C-C | C#CCC([CH2])=O + CC(=O)[C]=O | 3.366 |
| C-C | C#CC[C]=O + [CH2]C(=O)C(C)=O | 3.372 |
| C-H | C#C[CH]C(=O)CC(=O)C(C)=O + [H] | 3.649 |
| C-C | C#CCC(=O)CC(=O)[C]=O + [CH3] | 3.726 |
| C-H | C#CCC(=O)[CH]C(=O)C(C)=O + [H] | 4.037 |
| C-H | C#CCC(=O)CC(=O)C([CH2])=O + [H] | 4.133 |
| C-C | [C]#C + [CH2]C(=O)CC(=O)C(C)=O | 5.130 |
| C-H | [C]#CCC(=O)CC(=O)C(C)=O + [H] | 5.799 |